**Calculated conformers of NCCC(=O)OCc1ccc([N+](=O)[O-])cc1 (gas phase, atoms numbered as in the SMILES, hydrogens last, ±0.004 eV)**

conformer	shape	ΔE (eV)
1	H17-N1-C2-C3 169°; N1-C2-C3-C4 65°; C2-C3-C4-O5 5°; C3-C4-O6-C7 -178°; C4-O6-C7-C8 85°	0.000
2	H17-N1-C2-C3 76°; N1-C2-C3-C4 -63°; C2-C3-C4-O5 -14°; C3-C4-O6-C7 -179°; C4-O6-C7-C8 75°	0.013
3	H17-N1-C2-C3 -74°; N1-C2-C3-C4 66°; C2-C3-C4-O5 3°; C3-C4-O6-C7 -180°; C4-O6-C7-C8 180°	0.029
4	H17-N1-C2-C3 58°; N1-C2-C3-C4 65°; C2-C3-C4-O5 4°; C3-C4-O6-C7 179°; C4-O6-C7-C8 -83°	0.031
5	H17-N1-C2-C3 -174°; N1-C2-C3-C4 177°; C2-C3-C4-O5 -5°; C3-C4-O6-C7 -179°; C4-O6-C7-C8 84°	0.070